Conformers of N[C@H]1C[C@]2(CC(=O)c3ccccc3)SCCC[C@@H]2N1, calculated (gas phase, atoms numbered as in the SMILES, hydrogens last, ±0.1 kcal/mol):

| conformer | shape | energy above the lowest (kcal/mol) |
| --- | --- | --- |
| 1 | H20-N1-C2-C3 -64°; C3-C4-C5-C6 179°; C4-C5-C6-O7 -81°; C5-C6-C8-C9 -6°; C3 on C4 equatorial; C5 on C4 axial; N19 on C18 axial | 0.00 |
| 2 | H20-N1-C2-C3 -54°; C3-C4-C5-C6 70°; C4-C5-C6-O7 -74°; C5-C6-C8-C9 21°; C3 on C4 equatorial; C5 on C4 axial; N19 on C18 axial | 0.21 |
| 3 | H20-N1-C2-C3 -179°; C3-C4-C5-C6 -57°; C4-C5-C6-O7 12°; C5-C6-C8-C9 -7°; C3 on C4 equatorial; C5 on C4 axial; N19 on C18 axial | 0.41 |
| 4 | H20-N1-C2-C3 179°; C3-C4-C5-C6 65°; C4-C5-C6-O7 -81°; C5-C6-C8-C9 -152°; C3 on C4 equatorial; C5 on C4 axial; N19 on C18 axial | 0.74 |
| 5 | H20-N1-C2-C3 178°; C3-C4-C5-C6 172°; C4-C5-C6-O7 83°; C5-C6-C8-C9 -5°; C3 on C4 equatorial; C5 on C4 axial; N19 on C18 axial | 2.13 |